Reaction thermochemistry (computed, isolated molecules, 298.15 K, machine-learned potential, ±0.03 eV)

reaction: reaction enthalpy (eV), ΔG (eV), log10 K
O=Cc1ccc(CO)[nH]1 + CO = COC(O)c1ccc(CO)[nH]1: -0.246, 0.294, -5.0
O=Cc1ccc(Cc2ccccc2)[nH]1 + ClCl = O=Cc1ccc(Cc2ccccc2Cl)[nH]1 + Cl: -1.298, -1.257, 21.3
O=Cc1ccc(F)[nH]1 + O[N+](=O)[O-] = O=Cc1[nH]c(F)cc1[N+](=O)[O-] + O: -1.132, -1.073, 18.1
O=Cc1ccc(O)[nH]1 + CN = CN=Cc1ccc(O)[nH]1 + O: -0.171, -0.121, 2.0
O=Cc1ccc([N+](=O)[O-])[nH]1 + ClCl = O=Cc1cc(Cl)c([N+](=O)[O-])[nH]1 + Cl: -1.000, -0.983, 16.6